Bond dissociation enthalpies, calculated (gas phase, 298.15 K, ±0.02 eV)

O=C(O)CCC(F)S

bond  radicals formed                          bond dissociation enthalpy (eV)
O-H   [O]C(=O)CCC(F)S + hydrogen atom ([H])    4.801
C-O   O=[C]CCC(F)S + hydroxyl radical ([OH])   4.771
C-F   O=C(O)CC[CH]S + fluorine atom ([F])      4.686
C-H   O=C(O)C[CH]C(F)S + hydrogen atom ([H])   4.394
C-H   O=C(O)CC[C](F)S + hydrogen atom ([H])    4.189
C-H   O=C(O)[CH]CC(F)S + hydrogen atom ([H])   4.134
C-C   O=[C]O + [CH2]CC(F)S                     4.062
C-C   [CH2]CC(=O)O + F[CH]S                    3.875
S-H   O=C(O)CCC(F)[S] + hydrogen atom ([H])    3.801
C-C   [CH2]C(=O)O + [CH2]C(F)S                 3.764
C-S   O=C(O)CC[CH]F + sulfanyl radical ([SH])  3.286

COC(=O)CC1CC1

bond  radicals formed                          bond dissociation enthalpy (eV)
C-H   COC(=O)CC1[CH]C1 + hydrogen atom ([H])   4.722
C-H   COC(=O)C[C]1CC1 + hydrogen atom ([H])    4.643
C-O   methoxy radical (C[O]) + O=[C]CC1CC1     4.339
C-H   [CH2]OC(=O)CC1CC1 + hydrogen atom ([H])  4.306
C-C   [CH2]C(=O)OC + [CH]1CC1                  4.102
C-C   CO[C]=O + [CH2]C1CC1                     3.927
C-H   COC(=O)[CH]C1CC1 + hydrogen atom ([H])   3.913
C-O   methyl radical ([CH3]) + [O]C(=O)CC1CC1  3.787

c1nc2c([nH]1)CCC2

bond  radicals formed                            bond dissociation enthalpy (eV)
C-H   [c]1nc2c([nH]1)CCC2 + hydrogen atom ([H])  5.037
C-H   [CH]1Cc2nc[nH]c2C1 + hydrogen atom ([H])   4.209
N-H   C1=NC2=C(CCC2)[N]1 + hydrogen atom ([H])   3.864
C-H   [CH]1CCc2[nH]cnc21 + hydrogen atom ([H])   3.860
C-H   [CH]1CCc2nc[nH]c21 + hydrogen atom ([H])   3.703

CSc1cc(S)[nH]n1

bond  radicals formed                            bond dissociation enthalpy (eV)
C-H   CSc1[c]c(S)[nH]n1 + hydrogen atom ([H])    5.278
C-H   [CH2]Sc1cc(S)[nH]n1 + hydrogen atom ([H])  4.118
C-S   CSc1c[c][nH]n1 + sulfanyl radical ([SH])   4.080
N-H   CSC1=N[N]C(S)=C1 + hydrogen atom ([H])     4.013
C-S   C[S] + Sc1c[c]n[nH]1                       3.954
S-H   CSc1cc([S])[nH]n1 + hydrogen atom ([H])    3.300
C-S   methyl radical ([CH3]) + [S]c1cc(S)[nH]n1  2.980

NC(O)C(O)C=O

bond  radicals formed                         bond dissociation enthalpy (eV)
O-H   NC(O)C([O])C=O + hydrogen atom ([H])    4.771
O-H   NC([O])C(O)C=O + hydrogen atom ([H])    4.728
N-H   [NH]C(O)C(O)C=O + hydrogen atom ([H])   4.438
C-H   N[C](O)C(O)C=O + hydrogen atom ([H])    4.104
C-O   N[CH]C(O)C=O + hydroxyl radical ([OH])  4.084
C-H   NC(O)C(O)[C]=O + hydrogen atom ([H])    4.013
C-O   NC(O)[CH]C=O + hydroxyl radical ([OH])  3.918
C-N   amino radical ([NH2]) + O=CC(O)[CH]O    3.855
C-H   NC(O)[C](O)C=O + hydrogen atom ([H])    3.493
C-C   NC(O)[CH]O + formyl radical ([CH]=O)    3.470
C-C   N[CH]O + O=C[CH]O                       3.027

OCc1nccc(S)n1

bond  radicals formed                             bond dissociation enthalpy (eV)
C-H   OCc1nc[c]c(S)n1 + hydrogen atom ([H])       5.007
O-H   [O]Cc1nccc(S)n1 + hydrogen atom ([H])       4.740
C-H   OCc1n[c]cc(S)n1 + hydrogen atom ([H])       4.681
C-C   [CH2]O + Sc1ccn[c]n1                        4.353
S-H   OCc1nccc([S])n1 + hydrogen atom ([H])       3.874
C-O   hydroxyl radical ([OH]) + [CH2]c1nccc(S)n1  3.727
C-S   OCc1n[c]ccn1 + sulfanyl radical ([SH])      3.712
C-H   O[CH]c1nccc(S)n1 + hydrogen atom ([H])      3.471

C=CN(C)CC#N

bond  radicals formed                        bond dissociation enthalpy (eV)
C-H   [CH]=CN(C)CC#N + hydrogen atom ([H])   4.879
C-C   [CH2]N(C)C=C + [C]#N                   4.716
C-H   C=[C]N(C)CC#N + hydrogen atom ([H])    4.679
C-N   vinyl radical ([CH]=C) + C[N]CC#N      4.207
C-H   [CH2]N(C=C)CC#N + hydrogen atom ([H])  4.047
C-H   C=CN(C)[CH]C#N + hydrogen atom ([H])   3.499
C-N   C=C[N]CC#N + methyl radical ([CH3])    3.076
C-N   C=C[N]C + [CH2]C#N                     2.646

CC(=O)CCON=O

bond  radicals formed                         bond dissociation enthalpy (eV)
C-H   CC(=O)C[CH]ON=O + hydrogen atom ([H])   4.210
C-H   [CH2]C(=O)CCON=O + hydrogen atom ([H])  4.199
C-H   CC(=O)[CH]CON=O + hydrogen atom ([H])   4.068
C-C   methyl radical ([CH3]) + O=[C]CCON=O    3.710
C-C   acetyl radical (C[C]=O) + [CH2]CON=O    3.650
C-C   [CH2]C(C)=O + [CH2]ON=O                 3.562
C-O   [CH2]CC(C)=O + [O]N=O                   2.588
N-O   CC(=O)CC[O] + [N]=O                     1.808